Bond dissociation enthalpies, calculated (gas phase, 298.15 K, from a machine-learned potential, ±1.9 kJ/mol)

CCc1c[nH]c(O)n1:

bond: radicals formed | bond dissociation enthalpy (kJ/mol)
C-C: [CH3] + [CH2]c1c[nH]c(O)n1 | 324.6
C-C: [CH2]C + Oc1n[c]c[nH]1 | 457.1
C-O: CCc1c[nH][c]n1 + [OH] | 498.0
C-H: [CH2]Cc1c[nH]c(O)n1 + [H] | 426.5
C-H: C[CH]c1c[nH]c(O)n1 + [H] | 365.5
C-H: CCc1[c][nH]c(O)n1 + [H] | 505.2
N-H: CCC1=C[N]C(O)=N1 + [H] | 358.1
O-H: CCc1c[nH]c([O])n1 + [H] | 320.6

CCc1c[nH]cn1:

C-C: [CH3] + [CH2]c1c[nH]cn1 | 330.3
C-C: [CH2]C + [c]1c[nH]cn1 | 453.6
C-H: [CH2]Cc1c[nH]cn1 + [H] | 426.5
C-H: C[CH]c1c[nH]cn1 + [H] | 370.8
C-H: CCc1[c][nH]cn1 + [H] | 503.2
N-H: CCC1=C[N]C=N1 + [H] | 392.6
C-H: CCc1c[nH][c]n1 + [H] | 487.1

CCc1nc(F)c[nH]1:

C-C: [CH3] + [CH2]c1nc(F)c[nH]1 | 321.0
C-C: [CH2]C + Fc1c[nH][c]n1 | 459.8
C-F: CCc1n[c]c[nH]1 + [F] | 542.4
C-H: [CH2]Cc1nc(F)c[nH]1 + [H] | 424.0
C-H: C[CH]c1nc(F)c[nH]1 + [H] | 359.4
C-H: CCc1nc(F)[c][nH]1 + [H] | 511.8
N-H: CCC1=NC(F)=C[N]1 + [H] | 373.5

CCc1nc(N)c[nH]1:

C-C: [CH3] + [CH2]c1nc(N)c[nH]1 | 314.9
C-C: [CH2]C + Nc1c[nH][c]n1 | 455.8
C-N: CCc1n[c]c[nH]1 + [NH2] | 452.1
C-H: [CH2]Cc1nc(N)c[nH]1 + [H] | 423.7
C-H: C[CH]c1nc(N)c[nH]1 + [H] | 355.4
N-H: CCc1nc([NH])c[nH]1 + [H] | 358.7
C-H: CCc1nc(N)[c][nH]1 + [H] | 465.2
N-H: CCC1=NC(N)=C[N]1 + [H] | 336.4

CCc1nc(O)c[nH]1:

C-C: [CH3] + [CH2]c1nc(O)c[nH]1 | 315.5
C-C: [CH2]C + Oc1c[nH][c]n1 | 457.8
C-O: CCc1n[c]c[nH]1 + [OH] | 489.7
C-H: [CH2]Cc1nc(O)c[nH]1 + [H] | 423.9
C-H: C[CH]c1nc(O)c[nH]1 + [H] | 355.5
O-H: CCc1nc([O])c[nH]1 + [H] | 341.4
C-H: CCc1nc(O)[c][nH]1 + [H] | 490.7
N-H: CCC1=NC(O)=C[N]1 + [H] | 353.4

COc1c[nH]cn1:

C-O: [CH3] + [O]c1c[nH]cn1 | 250.1
C-O: C[O] + [c]1c[nH]cn1 | 445.5
C-H: [CH2]Oc1c[nH]cn1 + [H] | 408.7
C-H: COc1[c][nH]cn1 + [H] | 496.9
N-H: COC1=C[N]C=N1 + [H] | 353.9
C-H: COc1c[nH][c]n1 + [H] | 490.7

COc1nc(C)c[nH]1:

C-O: [CH3] + Cc1c[nH]c([O])n1 | 226.9
C-O: C[O] + Cc1c[nH][c]n1 | 458.8
C-C: COc1n[c]c[nH]1 + [CH3] | 460.3
C-H: [CH2]Oc1nc(C)c[nH]1 + [H] | 414.4
C-H: [CH2]c1c[nH]c(OC)n1 + [H] | 374.4
C-H: COc1nc(C)[c][nH]1 + [H] | 504.1
N-H: COC1=NC(C)=C[N]1 + [H] | 356.9